## Conformers, computed (isolated molecules, atoms numbered as in the SMILES, hydrogens last, ±0.1 kcal/mol)

### C=Cc1ccn(CNCO[C@H]2NC[C@@H](S)N2)c1

| conformer | shape | relative energy (kcal/mol) |
| --- | --- | --- |
| 1 | C1-C2-C3-C4 2°; C5-N6-C7-N8 -88°; N6-C7-N8-C9 72°; C7-N8-C9-O10 -76°; N8-C9-O10-C11 -89° | 0.00 |
| 2 | C1-C2-C3-C4 169°; C5-N6-C7-N8 -103°; N6-C7-N8-C9 63°; C7-N8-C9-O10 -66°; N8-C9-O10-C11 179° | 2.97 |
| 3 | C1-C2-C3-C4 0°; C5-N6-C7-N8 99°; N6-C7-N8-C9 -48°; C7-N8-C9-O10 -67°; N8-C9-O10-C11 164° | 4.03 |
| 4 | C1-C2-C3-C4 -179°; C5-N6-C7-N8 -77°; N6-C7-N8-C9 -54°; C7-N8-C9-O10 -64°; N8-C9-O10-C11 -60° | 6.68 |
| 5 | C1-C2-C3-C4 7°; C5-N6-C7-N8 -70°; N6-C7-N8-C9 -53°; C7-N8-C9-O10 78°; N8-C9-O10-C11 -148° | 6.82 |

### C=Cc1ccnc(/C=N/[C@H]2CCC[C@H]3C[C@H]4NCCC[C@@H]4[C@@H]32)n1

| conformer | shape | relative energy (kcal/mol) |
| --- | --- | --- |
| 1 | C1-C2-C3-C4 -178°; N6-C7-C8-N9 0°; C8-N9-C10-C11 112° | 0.00 |
| 2 | C1-C2-C3-C4 3°; N6-C7-C8-N9 171°; C8-N9-C10-C11 110° | 0.54 |
| 3 | C1-C2-C3-C4 0°; N6-C7-C8-N9 -10°; C8-N9-C10-C11 109° | 0.79 |
| 4 | C1-C2-C3-C4 -1°; N6-C7-C8-N9 9°; C8-N9-C10-C11 116° | 0.82 |
| 5 | C1-C2-C3-C4 -178°; N6-C7-C8-N9 178°; C8-N9-C10-C11 -108° | 1.48 |